Calculated conformers of C=CO[C@@H](/C=C\C)CF (gas phase, atoms numbered as in the SMILES, hydrogens last, ±0.1 kcal/mol)

conformer: shape, relative energy (kcal/mol)
- 1: C1-C2-O3-C4 -1°; C2-O3-C4-C5 76°; O3-C4-C5-C6 -146°; O3-C4-C8-F9 174°, 0.00
- 2: C1-C2-O3-C4 -4°; C2-O3-C4-C5 73°; O3-C4-C5-C6 35°; O3-C4-C8-F9 67°, 0.87
- 3: C1-C2-O3-C4 2°; C2-O3-C4-C5 157°; O3-C4-C5-C6 -147°; O3-C4-C8-F9 172°, 0.92
- 4: C1-C2-O3-C4 175°; C2-O3-C4-C5 71°; O3-C4-C5-C6 -130°; O3-C4-C8-F9 67°, 1.39